Enthalpies of isomers of C12H22 (calculated, gas phase, 298.15 K, ±0.01 eV)

isomer	ΔH relative to the lowest isomer listed (eV)
CC1(C)CCC[C@H]2CCC[C@@H]2C1	0.000
CC1(C)CCC[C@H]2CCC[C@H]2C1	0.005